Reaction enthalpies from bond strengths, computed (isolated molecules, 298.15 K, bond dissociation enthalpies in kJ/mol, machine-learned potential, ±2 kJ/mol):

CS(=O)COC(=O)O + N → CS(N)=O + COC(=O)O; broken S-C in CS(=O)COC(=O)O 208.8, N-H in N 448.6; formed S-N in CS(N)=O 247.6, C-H in COC(=O)O 419.0; ΔH 657.4 - 666.6 = -9.2 kJ/mol